# Computed enthalpies of isomers (gas phase, 298.15 K)

## C13H16N4O4S (±1.3 kJ/mol)

isomer: ΔH relative to the lowest isomer listed (kJ/mol)
O=S(=O)(CC#CO[C@@H]1CCN[C@H]2OCC[C@@H]12)c1ccnnn1: 0.0
O=S(=O)(CC#CO[C@@H]1CCN[C@H]2OCC[C@H]12)c1ccnnn1: 34.6
O=S(=O)(CC#CO[C@@H]1CCN[C@@H]2OCC[C@H]21)c1ccnnn1: 27.7
O=S(=O)(CC#CO[C@@H]1CCN[C@@H]2OCC[C@@H]21)c1ccnnn1: 22.7

## C13H22O2 (±1 kJ/mol)

COC(=O)[C@@H]1CCCC[C@@H]2CCCC[C@@H]21: 19.7
COC(=O)[C@@H]1CCCC[C@H]2CCCC[C@@H]21: 1.0
COC(=O)[C@@H]1CCCC[C@@H]2CCCC[C@H]21: 0.0
COC(=O)[C@@H]1CCCC[C@H]2CCCC[C@H]21: 2.0

## C8H15ClO3S (±2 kJ/mol)

CS(=O)(=O)[C@@H]1C[C@H](CO)CC[C@@H]1Cl: 0.0
CO[C@@H]1C[C@H](Cl)CC[C@H]1S(C)(=O)=O: 25.6

## C6H7ClN4O2 (±2 kJ/mol)

C=COCC(=O)n1nc(N)c(Cl)n1: 272.5
COc1nc(C(N)=O)nc(N)c1Cl: 0.0

## C2H7BO2 (±1 kJ/mol)

COCBO: 252.2
CCB(O)O: 0.0
OBCCO: 204.6

## C15H26FOPS (±1.2 kJ/mol)

CO[C@@H]1CC[C@@H]2[C@@H]3SCC[C@@H](P(C)C)[C@@H]3C[C@H](F)[C@H]21: 0.0
CO[C@@H]1CC[C@@H]2[C@@H]3SCC[C@H](P(C)C)[C@@H]3C[C@@H](F)[C@@H]21: 14.6
CO[C@@H]1CC[C@@H]2[C@@H]3SCC[C@H](P(C)C)[C@H]3C[C@H](F)[C@H]21: 20.5
CO[C@@H]1CC[C@@H]2[C@@H]3SCC[C@H](P(C)C)[C@@H]3C[C@H](F)[C@@H]21: 32.2

## C15H20N8O (±1.4 kJ/mol)

C/C=C(/c1ncnc([C@@H](O)c2ncncn2)n1)N(C)[C@@H]1CCNC1: 0.0
C/C=C(\c1ncnc([C@@H](O)c2ncncn2)n1)N(C)[C@H]1CCNC1: 13.8
C/C=C(\c1ncnc([C@@H](O)c2ncncn2)n1)N(C)[C@@H]1CCNC1: 12.7
C/C=C(/c1ncnc([C@@H](O)c2ncncn2)n1)N(C)[C@H]1CCNC1: 1.9

## C10H11N3 (±1 kJ/mol)

N#Cc1ccc([C@@H]2C[N@]2CN)cc1: 16.2
N#Cc1ccc([C@@H]2C[N@@]2CN)cc1: 0.0